# Calculated enthalpies of isomers of C18H27N3OSSi (gas phase, 298.15 K, from a machine-learned potential, ±1.4 kJ/mol)

isomer: relative enthalpy (kJ/mol)
CC(C)[C@]1([Si](C)(C)C)C[C@@H](CCc2cncs2)Oc2nnccc21: 9
CC(C)[C@]1([Si](C)(C)C)C[C@H](CCc2cncs2)Oc2nnccc21: 0